## Calculated conformers of CC[C@@](F)(c1nnc([N+](=O)[O-])o1)C(C)C (isolated molecules, atoms numbered as in the SMILES, hydrogens last, from a machine-learned potential, ±0.1 kcal/mol)

conformer  shape                                                                       energy above the lowest (kcal/mol)
1          C1-C2-C3-F4 -51°; C2-C3-C5-N6 43°; N7-C8-N9-O10 180°; C2-C3-C13-C14 -178°   0.00
2          C1-C2-C3-F4 66°; C2-C3-C5-N6 44°; N7-C8-N9-O10 0°; C2-C3-C13-C14 -53°       0.37
3          C1-C2-C3-F4 -61°; C2-C3-C5-N6 63°; N7-C8-N9-O10 0°; C2-C3-C13-C14 179°      0.49
4          C1-C2-C3-F4 -63°; C2-C3-C5-N6 -117°; N7-C8-N9-O10 0°; C2-C3-C13-C14 57°     1.28
5          C1-C2-C3-F4 -54°; C2-C3-C5-N6 -136°; N7-C8-N9-O10 180°; C2-C3-C13-C14 175°  1.57